Computed conformers (gas phase, atoms numbered as in the SMILES, hydrogens last, machine-learned potential, ±0.004 eV):

**NC[C@H](O)/C=C/C(=O)CCO**

conformer	shape	relative energy (eV)
1	H12-N1-C2-C3 -81°; N1-C2-C3-O4 -52°; C2-C3-O4-H17 38°; C2-C3-C5-C6 -16°; C5-C6-C7-O8 -179°; hydrogen bond O4-H···N1 2.14 Å; hydrogen bond O11-H···O8 2.13 Å	0.000
2	H12-N1-C2-C3 -81°; N1-C2-C3-O4 -52°; C2-C3-O4-H17 38°; C2-C3-C5-C6 -33°; C5-C6-C7-O8 -180°; hydrogen bond O4-H···N1 2.14 Å; hydrogen bond O11-H···O8 2.15 Å	0.005
3	H12-N1-C2-C3 84°; N1-C2-C3-O4 53°; C2-C3-O4-H17 -38°; C2-C3-C5-C6 -115°; C5-C6-C7-O8 -7°; hydrogen bond O4-H···N1 2.17 Å; hydrogen bond O11-H···O8 2.16 Å	0.007
4	H12-N1-C2-C3 77°; N1-C2-C3-O4 53°; C2-C3-O4-H17 -36°; C2-C3-C5-C6 121°; C5-C6-C7-O8 8°; hydrogen bond O4-H···N1 2.15 Å	0.041
5	H12-N1-C2-C3 68°; N1-C2-C3-O4 58°; C2-C3-O4-H17 -180°; C2-C3-C5-C6 -119°; C5-C6-C7-O8 178°; hydrogen bond O11-H···O8 2.16 Å	0.070

**NC[C@H](O)/C=C\C(=O)CCO**

conformer	shape	relative energy (eV)
1	H12-N1-C2-C3 -61°; N1-C2-C3-O4 62°; C2-C3-O4-H17 170°; C2-C3-C5-C6 -170°; C5-C6-C7-O8 -18°; hydrogen bond O4-H···O8 1.97 Å; hydrogen bond O11-H···O8 2.18 Å	0.000
2	H12-N1-C2-C3 173°; N1-C2-C3-O4 -61°; C2-C3-O4-H17 -70°; C2-C3-C5-C6 90°; C5-C6-C7-O8 -8°; hydrogen bond O4-H···O8 1.79 Å; hydrogen bond O11-H···O8 2.20 Å	0.072
3	H12-N1-C2-C3 162°; N1-C2-C3-O4 -54°; C2-C3-O4-H17 39°; C2-C3-C5-C6 -86°; C5-C6-C7-O8 19°; hydrogen bond O4-H···N1 2.16 Å	0.096
4	H12-N1-C2-C3 -80°; N1-C2-C3-O4 -54°; C2-C3-O4-H17 39°; C2-C3-C5-C6 -85°; C5-C6-C7-O8 15°; hydrogen bond O4-H···N1 2.16 Å	0.103
5	H12-N1-C2-C3 174°; N1-C2-C3-O4 -172°; C2-C3-O4-H17 -63°; C2-C3-C5-C6 -86°; C5-C6-C7-O8 -25°; hydrogen bond O11-H···N1 1.98 Å	0.116

**O=C(/C=C/CC1CC1)Cc1ccccc1**

conformer	shape	relative energy (eV)
1	O1-C2-C3-C4 -2°; C3-C4-C5-C6 3°; C4-C5-C6-C7 -82°; O1-C2-C9-C10 -120°; C2-C9-C10-C11 59°	0.000
2	O1-C2-C3-C4 179°; C3-C4-C5-C6 -122°; C4-C5-C6-C7 -81°; O1-C2-C9-C10 -102°; C2-C9-C10-C11 -128°	0.001
3	O1-C2-C3-C4 177°; C3-C4-C5-C6 -5°; C4-C5-C6-C7 153°; O1-C2-C9-C10 -101°; C2-C9-C10-C11 51°	0.004
4	O1-C2-C3-C4 178°; C3-C4-C5-C6 4°; C4-C5-C6-C7 -83°; O1-C2-C9-C10 -101°; C2-C9-C10-C11 51°	0.006
5	O1-C2-C3-C4 -7°; C3-C4-C5-C6 -6°; C4-C5-C6-C7 154°; O1-C2-C9-C10 -124°; C2-C9-C10-C11 60°	0.007

**O=C(/C=C\CC1CC1)Cc1ccccc1**

conformer	shape	relative energy (eV)
1	O1-C2-C3-C4 -39°; C3-C4-C5-C6 -121°; C4-C5-C6-C7 150°; O1-C2-C9-C10 95°; C2-C9-C10-C11 101°	0.000
2	O1-C2-C3-C4 3°; C3-C4-C5-C6 -105°; C4-C5-C6-C7 84°; O1-C2-C9-C10 -117°; C2-C9-C10-C11 61°	0.015
3	O1-C2-C3-C4 13°; C3-C4-C5-C6 -87°; C4-C5-C6-C7 -80°; O1-C2-C9-C10 110°; C2-C9-C10-C11 -60°	0.020
4	O1-C2-C3-C4 10°; C3-C4-C5-C6 163°; C4-C5-C6-C7 82°; O1-C2-C9-C10 114°; C2-C9-C10-C11 -60°	0.023
5	O1-C2-C3-C4 3°; C3-C4-C5-C6 171°; C4-C5-C6-C7 152°; O1-C2-C9-C10 -119°; C2-C9-C10-C11 -121°	0.027

**CC(=O)O[C@H](O)CC(=O)CC(C)C**

conformer	shape	relative energy (eV)
1	C1-C2-O4-C5 -176°; C2-O4-C5-O6 -68°; O4-C5-O6-H18 71°; O4-C5-C7-C8 -66°; C5-C7-C8-O9 -25°; hydrogen bond O6-H···O3 2.16 Å	0.000
2	C1-C2-O4-C5 -175°; C2-O4-C5-O6 -68°; O4-C5-O6-H18 71°; O4-C5-C7-C8 -64°; C5-C7-C8-O9 -30°; hydrogen bond O6-H···O3 2.16 Å	0.008
3	C1-C2-O4-C5 -179°; C2-O4-C5-O6 -65°; O4-C5-O6-H18 72°; O4-C5-C7-C8 -175°; C5-C7-C8-O9 69°; hydrogen bond O6-H···O3 2.14 Å	0.012
4	C1-C2-O4-C5 -178°; C2-O4-C5-O6 -64°; O4-C5-O6-H18 69°; O4-C5-C7-C8 40°; C5-C7-C8-O9 -117°; hydrogen bond O6-H···O3 2.11 Å	0.060
5	C1-C2-O4-C5 176°; C2-O4-C5-O6 -155°; O4-C5-O6-H18 -74°; O4-C5-C7-C8 62°; C5-C7-C8-O9 31°; hydrogen bond O6-H···O9 1.92 Å	0.064

**N#Cc1nnc(S(=O)(=O)c2cnncc2C(=O)Cc2ncco2)[nH]1**

conformer	shape	relative energy (eV)
1	N5-C6-S7-O8 138°; C6-S7-C10-C11 93°; C14-C15-C16-O17 -109°; C15-C16-C18-C19 59°; C16-C18-C19-N20 -74°; hydrogen bond N24-H···O17 1.89 Å	0.000
2	N5-C6-S7-O8 164°; C6-S7-C10-C11 124°; C14-C15-C16-O17 148°; C15-C16-C18-C19 -68°; C16-C18-C19-N20 -27°; hydrogen bond N24-H···O17 2.30 Å	0.064
3	N5-C6-S7-O8 -7°; C6-S7-C10-C11 -92°; C14-C15-C16-O17 118°; C15-C16-C18-C19 -38°; C16-C18-C19-N20 -15°; hydrogen bond N24-H···O17 1.90 Å	0.074
4	N5-C6-S7-O8 -54°; C6-S7-C10-C11 -136°; C14-C15-C16-O17 -126°; C15-C16-C18-C19 179°; C16-C18-C19-N20 -83°	0.083